Electron affinities of radicals, calculated (isolated molecules, 298.15 K, machine-learned potential, ±0.5 kcal/mol)

| radical | anion | electron affinity (kcal/mol) |
| --- | --- | --- |
| O=C[CH]NS(=O)(=O)CC(F)(F)F | O=C[CH-]NS(=O)(=O)CC(F)(F)F | 61.3 |
| O=CC[N]S(=O)(=O)CC(F)(F)F | O=CC[N-]S(=O)(=O)CC(F)(F)F | 88.9 |
| O=CCNS(=O)(=O)[CH]C(F)(F)F | O=CCNS(=O)(=O)[CH-]C(F)(F)F | 71.9 |
| O=C[CH]NS(=O)(=O)CC1CC1 | O=C[CH-]NS(=O)(=O)CC1CC1 | 53.9 |
| O=CC[N]S(=O)(=O)CC1CC1 | O=CC[N-]S(=O)(=O)CC1CC1 | 77.8 |
| O=CCNS(=O)(=O)[CH]C1CC1 | O=CCNS(=O)(=O)[CH-]C1CC1 | 49.6 |
| O=C[CH]NS(=O)(=O)CC=O | O=C[CH-]NS(=O)(=O)CC=O | 62.8 |
| O=CC[N]S(=O)(=O)CC=O | O=CC[N-]S(=O)(=O)CC=O | 87.8 |
| O=C[CH]S(=O)(=O)NCC=O | O=C[CH-]S(=O)(=O)NCC=O | 78.6 |
| O=C[CH]NS(=O)(=O)CCc1ccccc1 | O=C[CH-]NS(=O)(=O)CCc1ccccc1 | 58.7 |
| O=CC[N]S(=O)(=O)CCc1ccccc1 | O=CC[N-]S(=O)(=O)CCc1ccccc1 | 79.7 |
| O=CCNS(=O)(=O)[CH]Cc1ccccc1 | O=CCNS(=O)(=O)[CH-]Cc1ccccc1 | 54.5 |